Distorted molecules, calculated positions (Å), displacements from the relaxed shape (Å), forces (eV/Å, ±0.009) and work on the way back, half of force times distance (eV). Atoms in the order of the SMILES, hydrogens last

# COCCC(=O)/N=C\[S@@](C)=O

22
positions, displacements, forces, work
C -0.773 -2.534 -0.282 -0.059 0.005 0.026 4.969 -0.734 -2.026 0.175
O -0.573 -1.260 -0.888 0.122 -0.027 -0.043 -4.111 1.048 1.886 0.305
C -1.979 -0.548 -0.693 -0.037 0.038 0.025 5.100 -2.897 0.020 0.149
C -1.778 0.701 -1.198 -0.012 -0.134 0.014 6.933 4.612 -4.581 0.383
C -0.716 1.598 -0.394 -0.066 0.037 0.111 2.848 0.529 -7.682 0.511
O 0.142 2.328 -1.078 0.078 -0.054 -0.052 -3.871 -2.416 3.620 0.180
N -0.566 1.243 0.864 -0.002 -0.037 -0.017 -11.485 7.357 -3.438 0.095
C 0.339 0.756 1.283 -0.125 0.059 -0.039 13.527 -8.441 6.644 1.224
S 1.859 -0.177 0.220 0.011 -0.218 -0.121 0.958 2.034 2.446 0.364
C 2.955 1.346 0.718 0.012 -0.051 -0.072 3.688 -5.282 1.676 -0.096
O 2.356 -1.209 1.190 0.075 -0.056 0.083 -0.717 0.228 -0.747 0.064
H -1.304 -3.110 -0.978 0.105 0.067 -0.118 -1.749 -1.000 -0.244 0.111
H -1.017 -2.542 0.748 -0.010 -0.020 0.002 -0.652 0.100 0.832 -0.003
H 0.283 -3.025 -0.419 -0.011 -0.092 -0.030 -1.643 0.739 0.834 0.037
H -2.356 -0.455 0.257 -0.094 0.136 -0.073 0.171 -0.398 3.023 0.145
H -2.707 -1.025 -1.173 -0.001 0.076 0.136 -2.518 -2.554 -2.483 0.265
H -2.538 1.251 -1.064 0.149 -0.145 -0.021 -6.433 3.923 0.877 0.773
H -1.557 0.924 -2.378 -0.016 0.065 -0.102 -0.092 -1.188 2.941 0.188
H 0.560 0.504 2.371 -0.015 0.047 -0.010 -0.166 0.194 -1.102 -0.011
H 2.542 2.189 0.437 -0.018 -0.119 0.105 -1.833 4.189 -2.062 0.341
H 4.092 1.167 0.379 0.172 0.024 -0.008 -2.797 0.409 0.441 0.237
H 2.982 1.362 1.839 -0.012 -0.118 -0.035 -0.129 -0.450 -0.876 -0.043

Sum of the work: 5.395 eV. Energy above the relaxed shape: 5.279 eV

# CC(=O)O[C@@H](CCO)CC(=O)O

24
positions, displacements, forces, work
C 2.263 0.311 -2.449 -0.035 -0.007 0.019 2.236 1.003 -0.490 0.047
C 1.382 0.699 -1.359 -0.006 0.013 -0.022 -0.738 -1.029 1.588 0.022
O 1.111 1.817 -1.003 -0.009 0.000 0.005 0.003 0.215 -0.150 0.000
O 0.908 -0.428 -0.743 0.001 -0.018 -0.011 -0.196 0.859 0.280 0.009
C 0.043 -0.218 0.432 -0.003 0.001 0.017 -0.746 -0.892 -1.624 0.013
C -1.441 -0.279 -0.029 -0.033 0.013 -0.019 0.738 -1.422 1.867 0.039
C -1.823 0.813 -0.964 0.005 0.001 0.006 -0.594 -0.211 0.342 0.001
O -1.681 2.071 -0.400 -0.003 -0.029 0.012 2.571 1.607 0.003 0.027
C 0.394 -1.341 1.376 -0.033 -0.006 -0.003 2.020 1.481 0.893 0.039
C -0.388 -1.239 2.649 -0.030 0.024 -0.009 -0.038 -0.503 0.934 0.010
O -1.100 -2.104 3.094 -0.012 0.014 0.010 -0.028 0.108 -0.266 0.000
O -0.171 -0.090 3.334 -0.020 0.003 0.036 1.054 0.108 -1.868 0.044
H 2.648 1.212 -2.943 -0.009 -0.007 0.009 -0.282 -0.304 0.021 -0.002
H 3.144 -0.261 -2.125 0.010 0.004 -0.037 -0.435 0.183 0.309 0.008
H 1.770 -0.312 -3.132 0.010 -0.009 0.048 -0.854 -0.771 -1.031 0.026
H 0.271 0.728 0.851 0.004 -0.023 -0.003 0.208 0.849 0.406 0.010
H -2.048 -0.251 0.923 -0.023 -0.031 0.035 0.393 0.169 -1.014 0.025
H -1.594 -1.296 -0.456 0.002 -0.029 0.009 -0.022 0.676 0.040 0.010
H -2.868 0.738 -1.172 0.017 0.045 0.032 -0.781 -0.296 -0.345 0.019
H -1.303 0.684 -1.888 -0.026 -0.043 0.024 0.510 0.142 -0.817 0.019
H -0.704 2.344 -0.499 0.040 0.016 -0.018 -2.141 -0.651 0.277 0.051
H 1.510 -1.241 1.624 0.024 0.005 0.004 -1.511 -0.100 -0.168 0.019
H 0.270 -2.289 0.933 0.025 0.016 0.009 -0.440 -1.046 -0.439 0.016
H -0.703 -0.108 4.103 -0.008 0.009 0.007 -0.925 -0.177 1.253 -0.007

Sum of the work: 0.443 eV. Energy above the relaxed shape: 0.446 eV

# COc1ccc(COCOC[C@@H]2CO2)cc1

32
positions, displacements, forces, work
C 3.024 -1.735 3.576 -0.037 -0.027 -0.017 1.857 0.901 1.241 0.057
O 3.492 -1.232 2.358 -0.076 -0.058 -0.028 8.713 -0.755 7.393 0.413
C 2.831 -1.036 1.405 0.158 -0.069 0.021 -12.802 1.405 -7.656 1.140
C 3.150 -0.478 0.123 -0.055 -0.018 -0.071 5.335 -1.164 3.681 0.267
C 2.323 -0.347 -0.925 -0.053 -0.125 -0.039 2.825 3.389 -1.411 0.259
C 0.985 -0.418 -0.742 -0.018 0.060 0.067 -0.297 -1.423 -2.671 0.129
C 0.106 -0.221 -1.888 0.004 -0.022 0.088 6.104 4.036 -2.568 0.145
O -0.012 1.157 -2.295 -0.032 -0.038 0.010 0.574 1.147 0.518 0.028
C -0.409 2.001 -1.234 -0.032 0.001 0.002 2.271 -8.962 4.355 0.036
O -1.562 1.468 -0.716 0.036 -0.138 -0.044 -2.599 1.542 0.394 0.162
C -2.770 1.612 -1.557 -0.082 -0.089 0.006 6.921 6.630 -4.025 0.591
C -3.718 0.747 -1.156 0.054 -0.013 -0.029 -6.953 -2.603 -0.132 0.169
C -3.775 0.125 0.146 0.011 -0.027 -0.054 4.306 2.029 1.891 0.055
O -3.362 -0.611 -0.975 0.031 -0.007 -0.019 0.229 -0.685 -0.537 -0.011
C 0.516 -1.069 0.317 0.027 -0.096 -0.062 -0.583 -0.046 5.945 0.190
C 1.348 -1.237 1.572 0.037 -0.010 0.093 0.897 0.409 -5.337 0.234
H 2.335 -1.071 4.062 0.006 -0.034 0.016 -0.760 0.278 -0.188 0.009
H 3.901 -1.752 4.265 -0.012 0.063 0.010 -0.532 -0.227 -0.782 0.008
H 2.659 -2.703 3.419 0.056 -0.018 -0.011 -0.795 -1.350 -0.002 0.010
H 4.296 -0.260 0.172 0.029 0.007 0.028 -1.988 -0.163 -1.080 0.045
H 2.815 0.252 -1.768 0.022 0.078 0.036 -1.147 -1.259 0.738 0.048
H -0.754 -0.514 -1.693 0.143 0.076 0.078 -7.786 -3.124 1.540 0.615
H 0.462 -0.524 -2.840 -0.020 0.138 0.044 0.535 -1.575 -0.444 0.124
H 0.342 1.909 -0.303 0.005 -0.048 0.111 -1.349 0.313 -1.997 0.122
H -0.326 2.839 -1.636 0.112 -0.172 0.009 -0.495 7.887 -2.963 0.719
H -2.311 1.455 -2.634 0.064 0.016 -0.058 -1.419 -0.247 1.720 0.097
H -3.138 2.822 -1.702 -0.057 0.097 -0.126 0.755 -3.198 1.072 0.244
H -4.723 0.950 -1.713 -0.006 0.055 -0.069 1.650 -0.716 0.960 0.058
H -4.625 -0.187 0.642 0.105 -0.037 0.006 -1.757 -0.464 0.687 0.082
H -2.859 0.519 0.827 0.120 0.136 -0.052 -2.298 -1.338 -1.314 0.195
H -0.590 -1.156 0.395 -0.015 0.007 -0.058 0.872 -0.289 0.121 0.011
H 0.878 -1.642 2.422 0.001 -0.025 0.035 -0.284 -0.383 0.854 -0.020

Sum of the work: 6.231 eV. Energy above the relaxed shape: 6.002 eV